**Enthalpies of isomers (calculated, gas phase, 298.15 K)**

**C8H13NO4 (±0.02 eV)**

| isomer | ΔH relative to the lowest isomer listed (eV) |
| --- | --- |
| CC(=O)O[C@@H]1CCC[C@@H](C(N)=O)O1 | 0.000 |
| CC(=O)O[C@@H](CCC=O)CC(N)=O | 0.273 |
| CC(=O)NCC(=O)O[C@@H](C)CC=O | 0.503 |
| CC(=O)CCN(C=O)COC(C)=O | 0.528 |
| COCCC(=O)/C=C(/O)NC(C)=O | 0.946 |
| COC(=O)[C@@H]1CCN[C@H]1C(=O)OC | 0.968 |
| COC(=O)C(=O)CCC(=O)N(C)C | 1.094 |
| COC(=O)N1CCO[C@@H](C(C)=O)C1 | 1.182 |
| C[C@@H](CC(N)=O)OC(=O)C[C@H]1CO1 | 1.201 |
| CN(C[C@@H]1CO1)C(=O)CCC(=O)O | 1.561 |
| CC(=O)ON1CCO[C@@H](C(C)=O)C1 | 2.704 |
| COC(=O)C/N=C(\C[C@@H]1CO1)OC | 2.816 |

**C7H8O5 (±0.01 eV)**

| isomer | ΔH relative to the lowest isomer listed (eV) |
| --- | --- |
| CC(=O)COC(=O)/C=C/C(=O)O | 0.000 |
| CC(=O)COC(=O)/C=C\C(=O)O | 0.120 |

**C11H16O2 (±0.02 eV)**

| isomer | ΔH relative to the lowest isomer listed (eV) |
| --- | --- |
| C=C[C@@H](O/C=C/C1CCC1)C(C)=O | 0.000 |
| C=C[C@@H](OC/C=C/[C@@H]1CO1)C1CC1 | 1.417 |

**C17H32N2O2Si (±0.014 eV)**

| isomer | ΔH relative to the lowest isomer listed (eV) |
| --- | --- |
| C[Si](C)(C)C1(C(=O)C[C@@H]2CC[C@@H]3N[C@@H]3OCN2)CCCCC1 | 0.000 |
| C[Si](C)(C)C1(C(=O)C[C@@H]2CC[C@H]3N[C@H]3OCN2)CCCCC1 | 0.029 |
| C[Si](C)(C)C1(C(=O)C[C@@H]2CC[C@H]3N[C@@H]3OCN2)CCCCC1 | 0.399 |
| C[Si](C)(C)C1(C(=O)C[C@@H]2CC[C@@H]3N[C@H]3OCN2)CCCCC1 | 0.550 |

**C7H16BNO5S (±0.011 eV)**

| isomer | ΔH relative to the lowest isomer listed (eV) |
| --- | --- |
| C[C@@H]1CC[C@@H](B(O)O)O[C@@]1(N)S(C)(=O)=O | 0.000 |
| C[C@@H]1CC[C@@H](B(O)O)O[C@]1(N)S(C)(=O)=O | 0.115 |
| C[C@@H]1CC[C@H](B(O)O)O[C@@]1(N)S(C)(=O)=O | 0.188 |
| C[C@@H]1CC[C@H](B(O)O)O[C@]1(N)S(C)(=O)=O | 0.193 |

**C18H30ClNO3S (±0.015 eV)**

| isomer | ΔH relative to the lowest isomer listed (eV) |
| --- | --- |
| C[C@@H](CC[C@@H]1CCNC1)O[C@]1(Cl)CC[C@@H]2CCCS[C@]2(C(=O)O)C1 | 0.000 |
| C[C@@H](CC[C@@H]1CCNC1)O[C@@]1(Cl)CC[C@H]2CCCS[C@@]2(C(=O)O)C1 | 0.024 |
| C[C@@H](CC[C@@H]1CCNC1)O[C@@]1(Cl)CC[C@H]2CCCS[C@]2(C(=O)O)C1 | 0.051 |
| C[C@@H](CC[C@@H]1CCNC1)O[C@]1(Cl)CC[C@H]2CCCS[C@@]2(C(=O)O)C1 | 0.061 |

**C7H9F3O (±0.009 eV)**

| isomer | ΔH relative to the lowest isomer listed (eV) |
| --- | --- |
| C/C(=C\OC(F)(F)F)C1CC1 | 0.000 |
| C/C(=C/OC(F)(F)F)C1CC1 | 0.007 |

**C10H17NO2 (±0.02 eV)**

| isomer | ΔH relative to the lowest isomer listed (eV) |
| --- | --- |
| C=C(C)C/N=C(\CCC(C)=O)OC | 0.000 |
| C=CCC/N=C(\CCC(C)=O)OC | 0.168 |
| CO/C(CC1CCC1)=N/CC(C)=O | 0.351 |
| CO/C(C[C@@H]1CO1)=N/CC1CCC1 | 1.633 |